Deprotonation enthalpies, calculated (isolated molecules, 298.15 K, from a machine-learned potential, ±0.5 kcal/mol):

CC(C)C1CNC1=O

ion formed,atom,deprotonation enthalpy (kcal/mol)
CC(C)C1C[N-]C1=O,N,358.3
CC(C)[C-]1CNC1=O,C,375.5

COC(=O)C1CC(C=O)CCC1=O

ion formed,atom,deprotonation enthalpy (kcal/mol)
COC(=O)[C-]1CC(C=O)CCC1=O,C,342.3
COC(=O)C1C[C-](C=O)CCC1=O,C,351.5
COC(=O)C1CC(C=O)C[CH-]C1=O,C,356.0